Enthalpies of homolysis of CC=CC=[N+]=[N-], computed (gas phase, 298.15 K, from a machine-learned potential, ±0.4 kcal/mol)

{"bond": "C-C", "radicals_formed": "methyl radical, [CH3] + [CH]=CC=[N+]=[N-]", "enthalpy_of_homolysis_kcal_per_mol": 102.3}
{"bond": "C-C", "radicals_formed": "[CH]=CC + [CH]=[N+]=[N-]", "enthalpy_of_homolysis_kcal_per_mol": 102.3}
{"bond": "C-H", "radicals_formed": "[CH2]C=CC=[N+]=[N-] + hydrogen atom, [H]", "enthalpy_of_homolysis_kcal_per_mol": 80.3}
{"bond": "C-H", "radicals_formed": "C[C]=CC=[N+]=[N-] + hydrogen atom, [H]", "enthalpy_of_homolysis_kcal_per_mol": 109.2}
{"bond": "C-H", "radicals_formed": "CC=[C]C=[N+]=[N-] + hydrogen atom, [H]", "enthalpy_of_homolysis_kcal_per_mol": 90.8}
{"bond": "C-H", "radicals_formed": "CC=C[C]=[N+]=[N-] + hydrogen atom, [H]", "enthalpy_of_homolysis_kcal_per_mol": 91.7}